## Conformers (calculated, isolated molecules, atoms numbered as in the SMILES, hydrogens last, ±0.004 eV)

### COC(=O)c1nc(NC(F)(F)F)c(Cl)o1

conformer: shape | relative energy (eV)
1: C1-O2-C3-O4 0°; O2-C3-C5-N6 -1°; N6-C7-N8-C9 -149°; C7-N8-C9-F10 160° | 0.000
2: C1-O2-C3-O4 0°; O2-C3-C5-N6 2°; N6-C7-N8-C9 -43°; C7-N8-C9-F10 -167° | 0.005
3: C1-O2-C3-O4 0°; O2-C3-C5-N6 -180°; N6-C7-N8-C9 -149°; C7-N8-C9-F10 -80° | 0.015
4: C1-O2-C3-O4 0°; O2-C3-C5-N6 -179°; N6-C7-N8-C9 -41°; C7-N8-C9-F10 74° | 0.036
5: C1-O2-C3-O4 -176°; O2-C3-C5-N6 7°; N6-C7-N8-C9 44°; C7-N8-C9-F10 -74° | 0.304

### COC(=O)c1nc(NO)c(S)c(NN)c1COC(F)(F)F

1: C1-O2-C3-O4 -1°; O2-C3-C5-N6 45°; N6-C7-N8-O9 -14°; C7-N8-O9-H26 7°; C7-C10-S11-H27 54°; hydrogen bond O9-H···N6 1.90 Å | 0.000
2: C1-O2-C3-O4 6°; O2-C3-C5-N6 -134°; N6-C7-N8-O9 18°; C7-N8-O9-H26 -16°; C7-C10-S11-H27 89°; hydrogen bond O9-H···N6 1.91 Å | 0.101
3: C1-O2-C3-O4 2°; O2-C3-C5-N6 44°; N6-C7-N8-O9 17°; C7-N8-O9-H26 -13°; C7-C10-S11-H27 112°; hydrogen bond O9-H···N6 1.91 Å | 0.110
4: C1-O2-C3-O4 1°; O2-C3-C5-N6 21°; N6-C7-N8-O9 15°; C7-N8-O9-H26 -10°; C7-C10-S11-H27 -153°; hydrogen bond O9-H···N6 1.88 Å; hydrogen bond N13-H···O17 2.06 Å | 0.138
5: C1-O2-C3-O4 0°; O2-C3-C5-N6 -36°; N6-C7-N8-O9 15°; C7-N8-O9-H26 -9°; C7-C10-S11-H27 142°; hydrogen bond O9-H···N6 1.92 Å | 0.211

### COC(=O)c1nc(NOC(C)C)n(/C(S)=N/O)n1

1: C1-O2-C3-O4 0°; O2-C3-C5-N6 -179°; N6-C7-N8-O9 30°; C7-N8-O9-C10 -99°; N8-O9-C10-C11 -70°; hydrogen bond N8-H···N16 2.09 Å | 0.000
2: C1-O2-C3-O4 0°; O2-C3-C5-N6 1°; N6-C7-N8-O9 -31°; C7-N8-O9-C10 99°; N8-O9-C10-C11 -168°; hydrogen bond N8-H···N16 2.12 Å | 0.030
3: C1-O2-C3-O4 0°; O2-C3-C5-N6 2°; N6-C7-N8-O9 28°; C7-N8-O9-C10 -102°; N8-O9-C10-C11 -70°; hydrogen bond N8-H···N16 2.09 Å | 0.199